Computed bonds broken and formed (isolated molecules, 298.15 K, bond dissociation enthalpies in kJ/mol, from a machine-learned potential, ±2 kJ/mol):

C=Cc1ncccc1C(=O)O + Cl (hydrogen chloride) -> C=Cc1ncc(Cl)cc1C(=O)O + [H][H] (hydrogen): ΔH 68 kJ/mol
  broken: C-H in C=Cc1ncccc1C(=O)O 477, Cl-H in Cl (hydrogen chloride) 431
  formed: C-Cl in C=Cc1ncc(Cl)cc1C(=O)O 405, H-H in [H][H] (hydrogen) 435

CC(C)c1c[nH]c([N+](=O)[O-])n1 + C (methane) -> CC (ethane) + CCc1c[nH]c([N+](=O)[O-])n1: ΔH 18 kJ/mol
  broken: C-C in CC(C)c1c[nH]c([N+](=O)[O-])n1 329, C-H in C (methane) 438
  formed: C-C in CC (ethane) 377, C-H in CCc1c[nH]c([N+](=O)[O-])n1 372